# Computed bond strengths (isolated molecules, 298.15 K, some bonds left out, ±0.5 kcal/mol)

## C#CC(O)C(=O)OC

bond: radicals formed | bond dissociation enthalpy (kcal/mol)
C-H: [C]#CC(O)C(=O)OC + hydrogen atom, [H] | 133.4
O-H: C#CC([O])C(=O)OC + hydrogen atom, [H] | 111.5
C-C: [C]#C + COC(=O)[CH]O | 105.4
C-O: C#CC(O)[C]=O + methoxy radical, C[O] | 101.8
C-H: C#CC(O)C(=O)O[CH2] + hydrogen atom, [H] | 100.3
C-O: C#C[CH]C(=O)OC + hydroxyl radical, [OH] | 78.6
C-C: C#C[CH]O + CO[C]=O | 75.9
C-H: C#C[C](O)C(=O)OC + hydrogen atom, [H] | 75.5

## C#CC(O)C(=O)OCC

C-H: [C]#CC(O)C(=O)OCC + hydrogen atom, [H] | 133.3
O-H: C#CC([O])C(=O)OCC + hydrogen atom, [H] | 111.4
C-C: [C]#C + CCOC(=O)[CH]O | 105.6
C-H: C#CC(O)C(=O)OC[CH2] + hydrogen atom, [H] | 103.0
C-O: C#CC(O)[C]=O + CC[O] | 102.0
C-H: C#CC(O)C(=O)O[CH]C + hydrogen atom, [H] | 98.5
C-C: C#CC(O)C(=O)O[CH2] + methyl radical, [CH3] | 91.4
C-O: C#C[CH]C(=O)OCC + hydroxyl radical, [OH] | 78.9
C-H: C#C[C](O)C(=O)OCC + hydrogen atom, [H] | 78.4
C-C: C#C[CH]O + CCO[C]=O | 75.7